Calculated positions (Å) and forces (kJ/mol/Å, ±0.9), distorted molecules. Atoms in the order of the SMILES, hydrogens last

## CP(C)c1cc([C@@H]2CO2)[nH]n1

Energy above the relaxed shape: 74.7 kJ/mol

22
positions, forces
C -2.598 -2.146 0.215 -1.6 0.5 -1.1
P -2.333 -0.592 -0.730 0.0 -9.9 -1.8
C -1.768 -1.320 -2.321 0.9 1.7 0.7
C -0.718 -0.102 -0.046 110.5 -30.8 29.7
C -0.349 1.188 0.402 79.6 -25.0 19.6
C 0.960 1.063 0.814 140.7 -149.7 19.0
C 1.941 2.018 1.354 -9.3 17.1 3.4
C 3.217 2.256 0.671 2.3 -1.6 -2.0
O 3.151 1.421 1.832 -3.2 2.6 -0.4
N 1.400 -0.281 0.639 -1134.1 591.9 -316.3
N 0.296 -0.962 0.094 124.6 -49.0 37.3
H -2.810 -1.907 1.255 -0.2 0.6 1.6
H -1.723 -2.792 0.166 0.9 0.5 -0.4
H -3.463 -2.665 -0.199 0.3 1.0 -0.4
H -1.414 -0.526 -2.977 0.4 0.0 -0.7
H -2.612 -1.811 -2.805 -1.7 -0.4 -0.1
H -0.967 -2.040 -2.162 0.1 0.5 0.6
H -0.959 2.075 0.414 6.3 2.3 2.1
H 1.543 2.804 1.983 3.2 2.7 1.2
H 3.413 1.733 -0.256 -0.9 0.7 1.5
H 3.732 3.196 0.818 0.6 1.5 0.0
H 2.164 -0.661 0.870 680.5 -357.1 206.5

## C#C[C@@H]1N[C@@H]1N

Energy above the relaxed shape: 329.0 kJ/mol

12
positions, forces
C 1.477 1.698 -1.177 -361.2 -759.3 811.1
C 1.042 0.754 -0.171 881.5 1749.7 -1876.7
C 0.637 -0.006 0.665 -421.5 -839.8 1009.3
N 0.350 -1.390 0.207 -44.2 -72.4 -2.2
C -0.755 -0.509 0.612 -62.9 -68.0 3.6
N -1.660 -0.020 -0.364 8.1 1.8 9.4
H 1.814 2.383 -1.913 9.0 9.7 -11.0
H 1.081 0.116 1.643 -14.9 -25.0 46.8
H 0.583 -2.036 0.953 -2.7 -2.3 9.1
H -1.222 -0.724 1.565 2.8 0.6 0.1
H -2.267 -0.761 -0.686 1.4 1.3 3.6
H -1.154 0.337 -1.164 4.6 3.8 -3.2

## OB(O)c1cc[nH]n1

Energy above the relaxed shape: 43.7 kJ/mol

13
positions, forces
O -0.753 1.289 -2.147 -4.1 -0.2 -2.9
B -1.047 0.311 -1.249 17.5 7.9 3.7
O -2.192 -0.412 -1.379 -4.0 -0.7 -2.2
C -0.061 0.027 -0.079 -26.5 69.5 -102.4
C 1.173 0.618 0.276 -2.3 59.7 -73.3
C 1.584 -0.050 1.403 117.7 176.7 -105.7
N 0.628 -0.905 1.593 -53.8 -573.5 623.2
N -0.380 -0.945 0.788 -44.7 66.0 -115.4
H -1.432 1.363 -2.820 -0.6 1.2 -1.3
H -2.259 -1.062 -0.676 -1.5 -1.7 1.1
H 1.681 1.418 -0.232 -5.3 -0.1 -3.8
H 2.455 0.049 2.025 -10.3 -13.7 6.9
H 0.604 -1.633 2.421 17.8 209.0 -227.8

## C[S@@](=O)/C=C(/Cc1ccccc1)C1CC1

Energy above the relaxed shape: 52.4 kJ/mol

31
positions, forces
C 0.431 -1.796 4.167 1.2 -0.8 0.0
S 1.073 -0.427 3.194 -2.1 0.4 2.8
O 2.549 -0.578 3.194 -0.9 -0.2 -1.5
C 0.508 -1.032 1.631 -2.8 -2.5 -4.4
C -0.323 -0.368 0.812 14.2 17.0 -7.0
C -0.608 -0.947 -0.549 -151.7 -88.3 60.0
C 0.031 -0.323 -1.689 649.2 237.0 123.7
C 1.456 0.203 -1.479 -228.1 -74.0 -77.5
C 2.152 0.792 -2.529 -31.0 -37.0 83.1
C 1.564 0.907 -3.785 -61.0 -12.8 -45.1
C 0.274 0.429 -3.984 80.5 38.1 -15.3
C -0.422 -0.155 -2.931 -206.8 -49.3 -120.4
C -0.954 0.916 1.188 -0.2 0.4 -0.5
C -2.453 1.093 1.042 0.4 -0.7 -2.2
C -1.522 1.853 0.152 -0.6 -2.1 -1.2
H 0.869 -2.719 3.790 -0.7 0.1 -0.2
H -0.654 -1.813 4.090 -0.4 0.3 0.5
H 0.740 -1.627 5.195 0.1 0.0 -0.3
H 0.981 -1.963 1.335 0.9 1.0 -0.8
H -1.676 -0.882 -0.771 -26.7 -23.6 33.0
H -0.360 -2.010 -0.534 -2.3 -4.2 5.5
H 1.922 0.122 -0.506 -9.1 -4.0 1.0
H 3.154 1.161 -2.365 1.0 -0.2 3.2
H 2.106 1.366 -4.599 -0.4 0.7 -2.8
H -0.194 0.515 -4.954 -1.5 -1.8 3.2
H -1.429 -0.519 -3.089 -19.8 4.1 -40.4
H -0.528 1.388 2.061 -0.4 -0.8 -0.3
H -2.960 1.621 1.833 -1.0 1.1 2.3
H -3.012 0.278 0.608 0.4 0.0 -0.3
H -1.392 2.909 0.333 0.2 -0.1 0.1
H -1.458 1.559 -0.884 -0.4 2.1 1.9